Geometry (calculated, isolated molecules, Å, at the energy minimum)

18
C4H6F3NO4
C 1.89 0.35 -1.43
H 1.97 0.37 0.69
O -0.38 0.18 1.48
F 2.82 1.26 -1.70
F 2.48 -0.85 -1.47
C 1.25 0.64 -0.09
C -1.54 -0.48 1.97
H -0.68 -1.69 -0.64
H -2.43 -0.19 1.40
C -0.02 -0.13 0.19
H 1.04 1.70 -0.02
O -1.35 1.62 -0.74
F 0.99 0.38 -2.42
O 0.07 -1.46 -0.08
O -1.85 -0.40 -1.33
H -1.65 -0.16 2.99
H -1.42 -1.56 1.93
N -1.18 0.43 -0.73

Structure: CO[C@](O)(CC(F)(F)F)[N+](=O)[O-]